Effects of one substituent, computed (isolated molecules, 298.15 K, machine-learned potential, ±0.5 kcal/mol)

Bond dissociation enthalpy:

substituent,molecule,product,bond dissociation enthalpy (kcal/mol)
amino,CC(CN)CF,C[CH]CF + [CH2]N,81.6
acetyl,CC(=O)CC(C)CF,[CH2]C(C)=O + C[CH]CF,84.0
hydroxy,CC(CO)CF,C[CH]CF + [CH2]O,86.3
carbamoyl,CC(CF)CC(N)=O,C[CH]CF + [CH2]C(N)=O,86.5
methyl,CCC(C)CF,[CH2]C + C[CH]CF,87.7
isopropyl,CC(C)CC(C)CF,[CH2]C(C)C + C[CH]CF,88.2
benzyl,CC(CF)CCc1ccccc1,C[CH]CF + [CH2]Cc1ccccc1,88.9
hydroxymethyl,CC(CF)CCO,C[CH]CF + [CH2]CO,88.9
H,CC(C)CF,[CH3] + C[CH]CF,89.0
fluoro,CC(CF)CF,C[CH]CF + [CH2]F,91.3
trifluoromethyl,CC(CF)CC(F)(F)F,C[CH]CF + [CH2]C(F)(F)F,91.3
methylsulfonyl,CC(CF)CS(C)(=O)=O,C[CH]CF + [CH2]S(C)(=O)=O,91.7

Deprotonation enthalpy:

substituent,molecule,product,deprotonation enthalpy (kcal/mol)
cyano,N#CCC(O)C[N+](=O)[O-],N#CCC(O)[CH-][N+](=O)[O-],336.5
bromo,O=[N+]([O-])CC(O)CBr,O=[N+]([O-])[CH-]C(O)CBr,339.8
mercapto,O=[N+]([O-])CC(O)CS,O=[N+]([O-])[CH-]C(O)CS,341.1
hydroxymethyl,O=[N+]([O-])CC(O)CCO,O=[N+]([O-])[CH-]C(O)CCO,341.1
acetyl,CC(=O)CC(O)C[N+](=O)[O-],CC(=O)CC(O)[CH-][N+](=O)[O-],341.9
ethynyl,C#CCC(O)C[N+](=O)[O-],C#CCC(O)[CH-][N+](=O)[O-],344.1
methoxy,COCC(O)C[N+](=O)[O-],COCC(O)[CH-][N+](=O)[O-],346.1
isopropyl,CC(C)CC(O)C[N+](=O)[O-],CC(C)CC(O)[CH-][N+](=O)[O-],346.4
methyl,CCC(O)C[N+](=O)[O-],CCC(O)[CH-][N+](=O)[O-],346.8
H,CC(O)C[N+](=O)[O-],CC(O)[CH-][N+](=O)[O-],347.1
ethyl,CCCC(O)C[N+](=O)[O-],CCCC(O)[CH-][N+](=O)[O-],347.3
dimethylamino,CN(C)CC(O)C[N+](=O)[O-],CN(C)CC(O)[CH-][N+](=O)[O-],348.1

Oxime formation with NO:

substituent,molecule,product,reaction enthalpy (kcal/mol)
trifluoromethyl,O=C(CC(F)(F)F)CP(=O)(O)O,O=P(O)(O)CC(CC(F)(F)F)=NO + O,-14.1
phenyl,O=C(Cc1ccccc1)CP(=O)(O)O,O=P(O)(O)CC(Cc1ccccc1)=NO + O,-12.4
H,CC(=O)CP(=O)(O)O,CC(CP(=O)(O)O)=NO + O,-11.6
methylthio,CSCC(=O)CP(=O)(O)O,CSCC(CP(=O)(O)O)=NO + O,-10.4
tert-butyl,CC(C)(C)CC(=O)CP(=O)(O)O,CC(C)(C)CC(CP(=O)(O)O)=NO + O,-10.0
isopropyl,CC(C)CC(=O)CP(=O)(O)O,CC(C)CC(CP(=O)(O)O)=NO + O,-9.5
acetamido,CC(=O)NCC(=O)CP(=O)(O)O,CC(=O)NCC(CP(=O)(O)O)=NO + O,-9.3